# Reaction enthalpies from bond strengths, computed (isolated molecules, 298.15 K, bond dissociation enthalpies in kJ/mol, from a machine-learned potential, ±1.8 kJ/mol)

Oc1ncon1 + hydrogen chloride, Cl → Oc1noc(Cl)n1 + hydrogen, [H][H]; broken C-H in Oc1ncon1 498.6, Cl-H in hydrogen chloride, Cl 431.1; formed C-Cl in Oc1noc(Cl)n1 415.4, H-H in hydrogen, [H][H] 435.4; ΔH 929.7 - 850.8 = 78.9 kJ/mol